Conformers (calculated, gas phase, atoms numbered as in the SMILES, hydrogens last, ±0.4 kJ/mol)

C1N[C@@H]2CO[C@H]2O1:

conformer: shape | ΔE (kJ/mol)
- 1: differs in other angles | 0.0
- 2: differs in other angles | 3.8

C1N[C@H]2COC[C@H]2N1:

- 1: differs in other angles | 0.0
- 2: differs in other angles | 5.4
- 3: differs in other angles | 6.3
- 4: differs in other angles | 24.2

C1N[C@@H]2COC[C@@H]2O1:

- 1: differs in other angles | 0.0
- 2: differs in other angles | 0.4
- 3: differs in other angles | 3.3
- 4: differs in other angles | 13.0